# Enthalpies of isomers, computed (gas phase, 298.15 K, ±0.2 kcal/mol)

## C10H21NO2

| isomer | relative enthalpy (kcal/mol) |
| --- | --- |
| COCC/C(=N/CC(C)(C)C)OC | 3.7 |
| COCC/C(=N\CC(C)(C)C)OC | 0.0 |

## C6H12O2S

| isomer | relative enthalpy (kcal/mol) |
| --- | --- |
| C[S@](=O)CCC[C@@H]1CO1 | 0.2 |
| C[S@](=O)CCC[C@H]1CO1 | 0.0 |